Proton affinities (calculated, isolated molecules, 298.15 K, ±2 kJ/mol)

**O=CCNS(=O)(=O)c1cccc(Br)c1**

ion formed	atom	proton affinity (kJ/mol)
O=CCNS(=O)(=[OH+])c1cccc(Br)c1	O	839

**O=CCNS(=O)(=O)c1cccc(C(=O)O)c1**

ion formed	atom	proton affinity (kJ/mol)
O=CCNS(=O)(=O)c1cccc(C(O)=[OH+])c1	O	843
O=CCNS(=O)(=[OH+])c1cccc(C(=O)O)c1	O	841
O=CCNS(=O)(=O)c1cccc(C(=O)[OH2+])c1	O	769

**O=CCNS(=O)(=O)c1cccc(F)c1**

ion formed	atom	proton affinity (kJ/mol)
O=CCNS(=O)(=[OH+])c1cccc(F)c1	O	839

**O=CCNS(=O)(=O)c1cccc(O)c1**

ion formed	atom	proton affinity (kJ/mol)
O=CCNS(=O)(=[OH+])c1cccc(O)c1	O	852
O=CCNS(=O)(=O)c1cccc([OH2+])c1	O	747